Bond lengths and angles (calculated, isolated molecules, atoms numbered as in the SMILES, hydrogens last)

C[C@H]1[C@@H]([N+](=O)[O-])[C@H]1[C@](N)(C(=O)OC(N)=O)C(C)(C)C:

bond: length (Å)
C1-C2: 1.508
C2-C3: 1.519
C3-N4: 1.453
N4=O5: 1.219
N4-O6: 1.232
C3-C7: 1.509
C7-C8: 1.533
C8-N9: 1.455
C8-C10: 1.534
C10=O11: 1.200
C10-O12: 1.359
O12-C13: 1.415
C13-N14: 1.345
C13=O15: 1.193
C8-C16: 1.581
C16-C17: 1.531
C16-C18: 1.531
C16-C19: 1.533
C7-C2: 1.503

angle: value (degrees)
C1-C2-C3: 122.8
C1-C2-C7: 127.8
C3-C2-C7: 59.9
C2-C3-N4: 119.8
C2-C3-C7: 59.5
N4-C3-C7: 121.6
C3-N4-O5: 117.0
C3-N4-O6: 119.1
O5-N4-O6: 123.9
C3-C7-C8: 129.0
C3-C7-C2: 60.6
C8-C7-C2: 128.5
C7-C8-N9: 112.1
C7-C8-C10: 111.5

C[C@H]1[C@H]([N+](=O)[O-])CCO[C@H]1P(C)C:

bond: length (Å)
C1-C2: 1.525
C2-C3: 1.533
C3-N4: 1.520
N4=O5: 1.221
N4-O6: 1.221
C3-C7: 1.518
C7-C8: 1.521
C8-O9: 1.420
O9-C10: 1.421
C10-P11: 1.858
P11-C12: 1.834
P11-C13: 1.840
C10-C2: 1.531

angle: value (degrees)
C1-C2-C3: 110.2
C1-C2-C10: 112.7
C3-C2-C10: 108.4
C2-C3-N4: 108.7
C2-C3-C7: 112.2
N4-C3-C7: 111.4
C3-N4-O5: 119.0
C3-N4-O6: 116.4
O5-N4-O6: 124.7
C3-C7-C8: 111.9
C7-C8-O9: 111.2
C8-O9-C10: 111.1
O9-C10-P11: 106.5
O9-C10-C2: 110.8

C[C@@H]1[C@@H](P(C)C)OCC[C@H]1[N+](=O)[O-]:

bond: length (Å)
C1-C2: 1.523
C2-C3: 1.535
C3-P4: 1.861
P4-C5: 1.834
P4-C6: 1.836
C3-O7: 1.421
O7-C8: 1.415
C8-C9: 1.517
C9-C10: 1.518
C10-N11: 1.502
N11=O12: 1.222
N11-O13: 1.221
C10-C2: 1.526

angle: value (degrees)
C1-C2-C3: 112.5
C1-C2-C10: 110.7
C3-C2-C10: 107.7
C2-C3-P4: 112.5
C2-C3-O7: 111.4
P4-C3-O7: 109.6
C3-P4-C5: 98.4
C3-P4-C6: 99.4
C5-P4-C6: 99.7
C3-O7-C8: 112.5
O7-C8-C9: 110.8
C8-C9-C10: 108.1
C9-C10-N11: 109.0
C9-C10-C2: 112.1

C[C@@H]1[C@@H](S(N)(=O)=O)CSC[C@H]1[N+](=O)[O-]:

bond: length (Å)
C1-C2: 1.528
C2-C3: 1.543
C3-S4: 1.800
S4-N5: 1.645
S4=O6: 1.428
S4=O7: 1.430
C3-C8: 1.527
C8-S9: 1.799
S9-C10: 1.795
C10-C11: 1.520
C11-N12: 1.507
N12=O13: 1.222
N12-O14: 1.220
C11-C2: 1.534

angle: value (degrees)
C1-C2-C3: 113.6
C1-C2-C11: 109.5
C3-C2-C11: 109.0
C2-C3-S4: 109.6
C2-C3-C8: 112.4
S4-C3-C8: 108.9
C3-S4-N5: 103.0
C3-S4-O6: 108.9
C3-S4-O7: 106.9
N5-S4-O6: 106.4
N5-S4-O7: 108.3
O6-S4-O7: 121.8
C3-C8-S9: 111.8
C8-S9-C10: 96.4

C[C@H]1[C@H]([N+](=O)[O-])N[C@@](C)([Si](C)(C)C)[C@H](OC(F)(F)F)[C@]1(F)CO:

bond: length (Å)
C1-C2: 1.525
C2-C3: 1.533
C3-N4: 1.504
N4=O5: 1.222
N4-O6: 1.219
C3-N7: 1.442
N7-C8: 1.476
C8-C9: 1.533
C8-Si10: 1.942
Si10-C11: 1.870
Si10-C12: 1.870
Si10-C13: 1.870
C8-C14: 1.540
C14-O15: 1.454
O15-C16: 1.342
C16-F17: 1.336
C16-F18: 1.334
C16-F19: 1.324
C14-C20: 1.533
C20-F21: 1.410
C20-C22: 1.519
C22-O23: 1.412
C20-C2: 1.528

angle: value (degrees)
C1-C2-C3: 111.7
C1-C2-C20: 113.3
C3-C2-C20: 106.9
C2-C3-N4: 108.1
C2-C3-N7: 115.6
N4-C3-N7: 106.5
C3-N4-O5: 116.7
C3-N4-O6: 117.7
O5-N4-O6: 125.5
C3-N7-C8: 113.7
N7-C8-C9: 105.6
N7-C8-Si10: 111.3
N7-C8-C14: 110.6
C9-C8-Si10: 105.0

C[C@H]1[C@H]([N+](=O)[O-])N[C@@](C)([Si](C)(C)C)[C@H](OC(F)(F)F)[C@@]1(F)CO:

bond: length (Å)
C1-C2: 1.529
C2-C3: 1.520
C3-N4: 1.566
N4=O5: 1.219
N4-O6: 1.218
C3-N7: 1.410
N7-C8: 1.481
C8-C9: 1.537
C8-Si10: 1.926
Si10-C11: 1.873
Si10-C12: 1.867
Si10-C13: 1.866
C8-C14: 1.542
C14-O15: 1.449
O15-C16: 1.331
C16-F17: 1.336
C16-F18: 1.323
C16-F19: 1.350
C14-C20: 1.526
C20-F21: 1.399
C20-C22: 1.528
C22-O23: 1.416
C20-C2: 1.527

angle: value (degrees)
C1-C2-C3: 109.1
C1-C2-C20: 114.4
C3-C2-C20: 110.5
C2-C3-N4: 111.3
C2-C3-N7: 112.9
N4-C3-N7: 114.1
C3-N4-O5: 116.7
C3-N4-O6: 117.6
O5-N4-O6: 125.4
C3-N7-C8: 121.6
N7-C8-C9: 114.3
N7-C8-Si10: 102.2
N7-C8-C14: 106.6
C9-C8-Si10: 109.0